Electron affinities of radicals, calculated (isolated molecules, 298.15 K, ±0.6 kcal/mol)

| radical | anion | electron affinity (kcal/mol) |
| --- | --- | --- |
| CCc1ccc2nc([O])[nH]c2c1 | CCc1ccc2nc([O-])[nH]c2c1 | 60.5 |
| CCc1ccc2c(c1)[N]C(O)=N2 | CCc1ccc2nc(O)[n-]c2c1 | 67.4 |
| CCc1ccc2c(c1)[N]C(OC)=N2 | CCc1ccc2nc(OC)[n-]c2c1 | 65.3 |
| [CH2]S(=O)(=O)c1nc2ccc(CC)cc2[nH]1 | [CH2-]S(=O)(=O)c1nc2ccc(CC)cc2[nH]1 | 63.5 |
| CCc1ccc2c(c1)[N]C(S(C)(=O)=O)=N2 | CCc1ccc2nc(S(C)(=O)=O)[n-]c2c1 | 87.4 |
| CCc1ccc2nc([S])[nH]c2c1 | CCc1ccc2nc([S-])[nH]c2c1 | 64.3 |
| CCc1ccc2c(c1)[N]C(S)=N2 | CCc1ccc2nc(S)[n-]c2c1 | 70.9 |
| CCc1ccc2c(c1)[N]C(SC)=N2 | CCc1ccc2nc(SC)[n-]c2c1 | 68.2 |
| CCc1ccc2c(c1)[N]C([N+](=O)[O-])=N2 | CCc1ccc2nc([N+](=O)[O-])[n-]c2c1 | 89.6 |
| CCC1=Nc2ccc(Br)cc2[N]1 | CCc1nc2ccc(Br)cc2[n-]1 | 76.5 |
| CCC1=Nc2ccc(C(=O)OC)cc2[N]1 | CCc1nc2ccc(C(=O)OC)cc2[n-]1 | 78.4 |